Proton affinities, calculated (isolated molecules, 298.15 K, from a machine-learned potential, ±0.4 kcal/mol):

[N-]=[N+]=NCCC(=O)O

{"ion_formed": "[N-]=[N+]=NCCC(O)=[OH+]", "atom": "O", "proton_affinity_kcal_per_mol": 199.6}

[N-]=[N+]=NCCO

{"ion_formed": "[N-]=[N+]=NCC[OH2+]", "atom": "O", "proton_affinity_kcal_per_mol": 187.9}